**Calculated bond strengths (gas phase, 298.15 K, some bonds left out, ±0.02 eV)**

CCC=C=CCl

bond,radicals formed,bond dissociation enthalpy (eV)
C-H,[CH2]CC=C=CCl + [H] (hydrogen atom),4.451
C-H,CCC=C=[C]Cl + [H] (hydrogen atom),4.113
C-H,CC[C]=C=CCl + [H] (hydrogen atom),3.751
C-H,C[CH]C=C=CCl + [H] (hydrogen atom),3.692
C-C,[CH2]C (ethyl radical) + [CH]=C=CCl,3.398
C-C,[CH3] (methyl radical) + [CH2]C=C=CCl,3.331
C-Cl,[CH]=C=CCC + [Cl] (chlorine atom),3.105

CCC=C=CSC

bond,radicals formed,bond dissociation enthalpy (eV)
C-H,[CH2]CC=C=CSC + [H] (hydrogen atom),4.411
C-H,[CH2]SC=C=CCC + [H] (hydrogen atom),4.076
C-H,CCC=C=[C]SC + [H] (hydrogen atom),3.857
C-H,C[CH]C=C=CSC + [H] (hydrogen atom),3.700
C-H,CC[C]=C=CSC + [H] (hydrogen atom),3.652
C-C,[CH3] (methyl radical) + [CH2]C=C=CSC,3.326
C-C,[CH2]C (ethyl radical) + [CH]=C=CSC,3.260
C-S,CCC=C=C[S] + [CH3] (methyl radical),2.960
C-S,[CH]=C=CCC + C[S],2.797

CCC=C=C[SiH3]

bond,radicals formed,bond dissociation enthalpy (eV)
C-H,[CH2]CC=C=C[SiH3] + [H] (hydrogen atom),4.437
Si-H,CCC=C=C[SiH2] + [H] (hydrogen atom),3.920
C-H,CC[C]=C=C[SiH3] + [H] (hydrogen atom),3.840
C-H,C[CH]C=C=C[SiH3] + [H] (hydrogen atom),3.738
C-H,CCC=C=[C][SiH3] + [H] (hydrogen atom),3.597
C-C,[CH2]C (ethyl radical) + [CH]=C=C[SiH3],3.463
C-Si,[CH]=C=CCC + [SiH3],3.407
C-C,[CH3] (methyl radical) + [CH2]C=C=C[SiH3],3.345

CN(C)C=C=CB(O)O

bond,radicals formed,bond dissociation enthalpy (eV)
B-O,CN(C)C=C=C[B]O + [OH] (hydroxyl radical),6.520
O-H,CN(C)C=C=CB([O])O + [H] (hydrogen atom),4.761
C-B,[CH]=C=CN(C)C + O[B]O,4.022
C-H,[CH2]N(C)C=C=CB(O)O + [H] (hydrogen atom),3.985
C-H,CN(C)[C]=C=CB(O)O + [H] (hydrogen atom),3.788
C-H,CN(C)C=C=[C]B(O)O + [H] (hydrogen atom),3.402
C-N,C[N]C + [CH]=C=CB(O)O,3.052
C-N,[CH3] (methyl radical) + C[N]C=C=CB(O)O,3.020

CN(C)C=C=CC(F)F

bond,radicals formed,bond dissociation enthalpy (eV)
C-F,CN(C)C=C=C[CH]F + [F] (fluorine atom),4.692
C-H,CN(C)C=C=C[C](F)F + [H] (hydrogen atom),4.067
C-H,[CH2]N(C)C=C=CC(F)F + [H] (hydrogen atom),3.987
C-H,CN(C)[C]=C=CC(F)F + [H] (hydrogen atom),3.903
C-H,CN(C)C=C=[C]C(F)F + [H] (hydrogen atom),3.819
C-C,[CH]=C=CN(C)C + F[CH]F,3.437
C-N,C[N]C + [CH]=C=CC(F)F,3.190
C-N,[CH3] (methyl radical) + C[N]C=C=CC(F)F,3.095

CN(C)C=C=CC1CC1

bond,radicals formed,bond dissociation enthalpy (eV)
C-H,CN(C)C=C=CC1[CH]C1 + [H] (hydrogen atom),4.702
C-H,CN(C)C=C=C[C]1CC1 + [H] (hydrogen atom),4.228
C-H,[CH2]N(C)C=C=CC1CC1 + [H] (hydrogen atom),3.960
C-H,CN(C)[C]=C=CC1CC1 + [H] (hydrogen atom),3.886
C-C,[CH]=C=CN(C)C + [CH]1CC1,3.658
C-H,CN(C)C=C=[C]C1CC1 + [H] (hydrogen atom),3.624
C-N,C[N]C + [CH]=C=CC1CC1,3.021
C-N,[CH3] (methyl radical) + C[N]C=C=CC1CC1,3.018

CN(C)C=C=CCO

bond,radicals formed,bond dissociation enthalpy (eV)
O-H,CN(C)C=C=CC[O] + [H] (hydrogen atom),4.565
C-H,[CH2]N(C)C=C=CCO + [H] (hydrogen atom),3.972
C-H,CN(C)[C]=C=CCO + [H] (hydrogen atom),3.911
C-H,CN(C)C=C=[C]CO + [H] (hydrogen atom),3.661
C-O,[CH2]C=C=CN(C)C + [OH] (hydroxyl radical),3.504
C-H,CN(C)C=C=C[CH]O + [H] (hydrogen atom),3.419
C-N,C[N]C + [CH]=C=CCO,3.115
C-C,[CH]=C=CN(C)C + [CH2]O,3.095
C-N,[CH3] (methyl radical) + C[N]C=C=CCO,3.034

COC(=O)C=C=CBr

bond,radicals formed,bond dissociation enthalpy (eV)
C-O,C[O] (methoxy radical) + O=[C]C=C=CBr,4.351
C-H,[CH2]OC(=O)C=C=CBr + [H] (hydrogen atom),4.307
C-H,COC(=O)C=C=[C]Br + [H] (hydrogen atom),4.000
C-H,COC(=O)[C]=C=CBr + [H] (hydrogen atom),3.951
C-C,CO[C]=O + [CH]=C=CBr,3.529
C-Br,[CH]=C=CC(=O)OC + [Br] (bromine atom),2.402